A distorted molecule: calculated positions (Å) and forces (meV/Å, ±9); atoms in the order of the SMILES, hydrogens last

# CC(=O)C[C@@H]1CCC=C1c1ccc(F)cc1

Energy above the relaxed shape: 6234 meV

C1: at (-2.245, 2.104, 2.646); force (-99, 57, 1649)
C2: at (-2.154, 1.608, 1.215); force (10496, -7760, 14732)
O3: at (-2.606, 2.163, 0.433); force (-8794, 8997, -14885)
C4: at (-0.994, 0.578, 1.058); force (-2533, 4255, -7633)
C5: at (-1.077, 0.162, -0.524); force (-1158, -6080, 4902)
C6: at (-2.385, -0.730, -0.728); force (5582, -2252, -4860)
C7: at (-1.806, -2.242, -0.631); force (-2859, 2528, 1933)
C8: at (-0.416, -2.170, -0.825); force (4041, 2162, 45)
C9: at (0.022, -0.866, -0.746); force (784, -619, 423)
C10: at (1.455, -0.331, -0.716); force (-2183, -7387, 1017)
C11: at (1.643, 0.856, -1.181); force (7941, 3962, -353)
C12: at (3.103, 1.401, -1.245); force (-3712, -7680, 2412)
C13: at (3.940, 0.334, -0.799); force (4008, 8711, -3139)
F14: at (5.406, 0.897, -0.917); force (-2937, -1899, 600)
C15: at (3.782, -0.934, -0.480); force (38, -418, 334)
C16: at (2.498, -1.306, -0.386); force (-1487, 2521, -947)
H17: at (-1.230, 2.375, 3.119); force (-1583, -465, -903)
H18: at (-2.946, 2.945, 2.648); force (424, 128, 113)
H19: at (-2.730, 1.343, 3.266); force (345, -62, 178)
H20: at (-1.203, -0.195, 1.576); force (-698, -5492, 3817)
H21: at (-0.089, 1.047, 1.167); force (2069, 1006, 1026)
H22: at (-0.966, 0.862, -1.195); force (109, 4277, -2922)
H23: at (-3.151, -0.522, -0.161); force (-3845, 982, 3295)
H24: at (-2.737, -0.762, -1.781); force (219, 927, 486)
H25: at (-2.188, -2.580, 0.301); force (503, -648, 1508)
H26: at (-2.275, -2.890, -1.250); force (-1590, -1705, -2499)
H27: at (0.280, -3.009, -1.011); force (-690, 481, 251)
H28: at (0.948, 1.546, -1.330); force (-3131, 2425, -972)
H29: at (3.351, 2.356, -1.458); force (1001, 2568, -690)
H30: at (4.651, -1.487, -0.341); force (1028, -1250, 429)
H31: at (2.360, -2.287, -0.146); force (-1289, -2270, 654)